Conformers, computed (isolated molecules, atoms numbered as in the SMILES, hydrogens last, from a machine-learned potential, ±0.004 eV)

**B(CC1CC1)C1CCC1**

conformer: shape, energy above the lowest (eV)
- 1: C6-B1-C2-C3 5°; B1-C2-C3-C4 156°; C2-B1-C6-C7 86°, 0.000
- 2: C6-B1-C2-C3 -172°; B1-C2-C3-C4 36°; C2-B1-C6-C7 95°, 0.024
- 3: C6-B1-C2-C3 139°; B1-C2-C3-C4 -158°; C2-B1-C6-C7 176°, 0.045
- 4: C6-B1-C2-C3 85°; B1-C2-C3-C4 149°; C2-B1-C6-C7 0°, 0.053
- 5: C6-B1-C2-C3 -174°; B1-C2-C3-C4 87°; C2-B1-C6-C7 -14°, 0.093

**B(CC1CC1)[C@@H]1CO1**

- 1: C6-B1-C2-C3 -146°; B1-C2-C3-C4 90°; C2-B1-C6-C7 58°, 0.000
- 2: C6-B1-C2-C3 84°; B1-C2-C3-C4 148°; C2-B1-C6-C7 60°, 0.013
- 3: C6-B1-C2-C3 -155°; B1-C2-C3-C4 -153°; C2-B1-C6-C7 59°, 0.014
- 4: C6-B1-C2-C3 -5°; B1-C2-C3-C4 82°; C2-B1-C6-C7 -127°, 0.017

**B(CC1CC1)c1cccs1**

- 1: C6-B1-C2-C3 111°; B1-C2-C3-C4 -152°; C2-B1-C6-C7 -178°, 0.000
- 2: C6-B1-C2-C3 -111°; B1-C2-C3-C4 153°; C2-B1-C6-C7 -4°, 0.019
- 3: C6-B1-C2-C3 90°; B1-C2-C3-C4 149°; C2-B1-C6-C7 -173°, 0.022
- 4: C6-B1-C2-C3 -179°; B1-C2-C3-C4 158°; C2-B1-C6-C7 -180°, 0.024
- 5: C6-B1-C2-C3 105°; B1-C2-C3-C4 152°; C2-B1-C6-C7 2°, 0.032

**B(Cc1ccccc1)C1CCC1**

- 1: C9-B1-C2-C3 1°; B1-C2-C3-C4 83°; C2-B1-C9-C10 87°, 0.000
- 2: C9-B1-C2-C3 -8°; B1-C2-C3-C4 86°; C2-B1-C9-C10 -172°, 0.004
- 3: C9-B1-C2-C3 89°; B1-C2-C3-C4 -105°; C2-B1-C9-C10 4°, 0.024
- 4: C9-B1-C2-C3 -5°; B1-C2-C3-C4 -89°; C2-B1-C9-C10 90°, 0.032
- 5: C9-B1-C2-C3 126°; B1-C2-C3-C4 -99°; C2-B1-C9-C10 -96°, 0.038

**B(Cc1ccccc1)c1ccccc1**

- 1: C9-B1-C2-C3 100°; B1-C2-C3-C4 -84°; C2-B1-C9-C10 7°, 0.000
- 2: C9-B1-C2-C3 -97°; B1-C2-C3-C4 88°; C2-B1-C9-C10 171°, 0.000
- 3: C9-B1-C2-C3 180°; B1-C2-C3-C4 89°; C2-B1-C9-C10 180°, 0.048